Conformers, computed (gas phase, atoms numbered as in the SMILES, hydrogens last, from a machine-learned potential, ±0.004 eV)

O=C(Oc1cnnnc1OC(F)(F)F)c1cccc(CO)c1

conformer,shape,ΔE (eV)
1,O1-C2-O3-C4 8°; C2-O3-C4-C5 -117°; N8-C9-O10-C11 3°; C9-O10-C11-F12 -63°; O1-C2-C15-C16 -176°,0.000
2,O1-C2-O3-C4 7°; C2-O3-C4-C5 -117°; N8-C9-O10-C11 4°; C9-O10-C11-F12 -64°; O1-C2-C15-C16 3°,0.008
3,O1-C2-O3-C4 -6°; C2-O3-C4-C5 117°; N8-C9-O10-C11 -4°; C9-O10-C11-F12 63°; O1-C2-C15-C16 179°,0.013
4,O1-C2-O3-C4 7°; C2-O3-C4-C5 -118°; N8-C9-O10-C11 5°; C9-O10-C11-F12 -65°; O1-C2-C15-C16 0°,0.019
5,O1-C2-O3-C4 0°; C2-O3-C4-C5 46°; N8-C9-O10-C11 1°; C9-O10-C11-F12 180°; O1-C2-C15-C16 179°,0.023

CC(=O)N[C@@H]1N[C@@H]1c1ccc(Cl)cc1

conformer,shape,ΔE (eV)
1,C1-C2-N4-C5 -167°; C2-N4-C5-N6 150°; N6-C7-C8-C9 -154°,0.000
2,C1-C2-N4-C5 -173°; C2-N4-C5-N6 152°; N6-C7-C8-C9 23°,0.006
3,C1-C2-N4-C5 -10°; C2-N4-C5-N6 -70°; N6-C7-C8-C9 -8°,0.105
4,C1-C2-N4-C5 3°; C2-N4-C5-N6 147°; N6-C7-C8-C9 -13°,0.113
5,C1-C2-N4-C5 173°; C2-N4-C5-N6 158°; N6-C7-C8-C9 35°,0.190

CC(=O)N[C@@H]1N[C@H]1c1ccc(Cl)cc1

conformer,shape,ΔE (eV)
1,C1-C2-N4-C5 -177°; C2-N4-C5-N6 153°; N6-C7-C8-C9 127°,0.000
2,C1-C2-N4-C5 -176°; C2-N4-C5-N6 33°; N6-C7-C8-C9 -171°; hydrogen bond N6-H···O3 2.19 Å,0.014
3,C1-C2-N4-C5 171°; C2-N4-C5-N6 132°; N6-C7-C8-C9 -4°,0.038
4,C1-C2-N4-C5 -3°; C2-N4-C5-N6 -71°; N6-C7-C8-C9 -144°,0.111

O=C(O)CNc1cccc(C2CC2)c1

conformer,shape,ΔE (eV)
1,O1-C2-O3-H15 0°; O1-C2-C4-N5 11°; C2-C4-N5-C6 -163°; C4-N5-C6-C7 163°; C9-C10-C11-C12 57°,0.000
2,O1-C2-O3-H15 -178°; O1-C2-C4-N5 165°; C2-C4-N5-C6 -89°; C4-N5-C6-C7 -157°; C9-C10-C11-C12 -128°,0.034
3,O1-C2-O3-H15 1°; O1-C2-C4-N5 21°; C2-C4-N5-C6 64°; C4-N5-C6-C7 21°; C9-C10-C11-C12 -54°,0.043
4,O1-C2-O3-H15 177°; O1-C2-C4-N5 -165°; C2-C4-N5-C6 90°; C4-N5-C6-C7 -26°; C9-C10-C11-C12 55°,0.045
5,O1-C2-O3-H15 1°; O1-C2-C4-N5 -158°; C2-C4-N5-C6 -170°; C4-N5-C6-C7 -19°; C9-C10-C11-C12 36°,0.051

O=C(F)c1ccc(OC(F)(F)F)cc1

conformer,shape,ΔE (eV)
1,O1-C2-C4-C5 180°; C6-C7-O8-C9 5°; C7-O8-C9-F10 59°,0.000
2,O1-C2-C4-C5 0°; C6-C7-O8-C9 92°; C7-O8-C9-F10 -180°,0.013

NS(=O)(=O)[C@@H]1C[C@@]2(O)CCC[C@@]2(C#Cc2cncc(F)n2)C1

conformer,shape,ΔE (eV)
1,H23-N1-S2-O3 4°; N1-S2-C5-C6 -62°; C6-C7-O8-H28 -71°,0.000
2,H23-N1-S2-O3 6°; N1-S2-C5-C6 -64°; C6-C7-O8-H28 -37°; hydrogen bond O8-H···O3 1.99 Å,0.013
3,H23-N1-S2-O3 15°; N1-S2-C5-C6 70°; C6-C7-O8-H28 -63°,0.018
4,H23-N1-S2-O3 -129°; N1-S2-C5-C6 58°; C6-C7-O8-H28 -78°,0.023
5,H23-N1-S2-O3 128°; N1-S2-C5-C6 180°; C6-C7-O8-H28 -82°,0.038